Geometry (computed, gas phase, Å, at the energy minimum)

**C=C[C@@]1(C(C)=O)[C@H](N)Cc2ccccc2[C@H]1CN, C15H20N2O**

38
C=C[C@@]1(C(C)=O)[C@H](N)Cc2ccccc2[C@H]1CN C15H20N2O
C 1.406 -2.452 -1.950
O -1.442 0.692 -2.395
C -2.097 0.200 0.483
C 0.905 1.000 -2.432
C -0.443 3.130 2.240
H 1.596 -3.310 -2.579
H 1.693 0.272 -2.611
H 1.076 -2.510 0.707
C -1.392 2.245 1.751
N 2.129 -1.370 2.079
H -0.666 -2.524 -2.239
H 0.097 -1.611 1.851
H -2.445 2.448 1.902
C 0.767 -0.435 0.158
H 2.339 1.552 1.138
H -2.918 -0.858 -1.803
H 2.269 -1.985 -1.491
H 1.658 3.572 2.383
H 1.741 -0.260 -0.308
C 0.909 2.882 2.021
C -1.020 1.094 1.052
C -1.618 -1.060 -0.255
H -1.442 -1.851 0.475
C 0.976 -1.550 1.210
H -0.754 4.014 2.778
H -2.781 -0.098 1.282
N -2.610 -1.595 -1.182
H -2.682 0.794 -0.221
H 2.065 -0.491 2.577
C -0.365 0.338 -1.961
H -3.413 -1.929 -0.668
C 0.161 -2.018 -1.756
C 0.339 0.836 0.846
H 0.692 1.555 -3.341
C -0.253 -0.813 -0.939
H 1.249 1.694 -1.664
H 2.984 -1.343 1.538
C 1.289 1.742 1.325

Rotational constants (GHz): 0.594, 0.396, 0.335

**C=C[C@]1(C(C)=O)[C@H](CN)c2ccccc2C[C@@H]1N, C15H20N2O**

38
C=C[C@]1(C(C)=O)[C@H](CN)c2ccccc2C[C@@H]1N C15H20N2O
H -3.071 -0.080 1.662
C 2.539 2.301 2.008
C -2.937 -1.540 -1.351
C 0.503 -1.672 -0.483
H -0.338 1.927 -2.775
C -1.515 1.178 1.220
H 2.720 3.125 2.684
H -1.393 1.522 2.251
C -0.428 0.137 0.926
N 0.270 -2.613 -1.580
C 3.318 0.702 0.408
C -0.677 0.195 -1.648
H 4.121 0.272 -0.178
H 1.142 -3.050 -1.848
H 1.853 -0.574 -1.715
C 0.979 0.710 1.025
C -0.313 1.469 -1.796
H -0.341 -3.360 -1.272
H -2.489 -2.023 -2.222
C -0.654 -0.634 -0.392
H 0.470 2.210 2.484
H -3.541 1.359 1.060
H -3.234 -0.534 -1.634
O -2.020 -2.236 0.722
H 0.521 -2.177 0.488
H 2.638 -1.680 -0.595
C -1.922 -1.502 -0.244
H -3.797 -2.114 -1.019
C 2.035 0.169 0.278
H -0.960 -0.352 -2.539
C 3.580 1.762 1.261
H -0.520 -0.631 1.702
C 1.821 -0.961 -0.693
N -2.846 0.630 0.975
H -1.393 2.046 0.574
H 0.035 2.083 -0.978
H 4.581 2.161 1.345
C 1.260 1.776 1.889

Rotational constants (GHz): 0.732, 0.360, 0.298